**Isomers of C19H24N2OS2, computed (isolated molecules, 298.15 K, from a machine-learned potential, ±1.4 kJ/mol)**

| isomer | ΔH relative to the lowest isomer listed (kJ/mol) |
| --- | --- |
| Nc1cccc(CCOC#C[C@@H]2SC[C@@H]3SCN[C@@]34CCC[C@H]24)c1 | 0 |
| Nc1cccc(CCOC#C[C@@H]2SC[C@@H]3SCN[C@@]34CCC[C@@H]24)c1 | 0 |
| Nc1cccc(CCOC#C[C@@H]2SC[C@@H]3SCN[C@]34CCC[C@H]24)c1 | 21 |
| Nc1cccc(CCOC#C[C@@H]2SC[C@H]3SCN[C@@]34CCC[C@@H]24)c1 | 22 |